## Geometry and vibrations, calculated (gas phase, Å, at the energy minimum)

### C=C/C=C(/Oc1ccccc1)C(C)=O, C12H12O2

26
C12H12O2
C 1.45 -0.29 -4.36
C 1.65 -0.31 -3.03
C 0.57 -0.61 -2.12
C 0.63 -0.64 -0.77
O -0.49 -1.08 -0.09
C -1.11 -0.16 0.73
C -2.01 -0.68 1.65
C -2.69 0.18 2.51
C -2.46 1.55 2.45
C -1.56 2.06 1.52
C -0.88 1.20 0.65
C 1.85 -0.40 0.06
C 1.86 -1.02 1.43
O 2.78 0.25 -0.36
H 2.25 -0.07 -5.05
H 0.47 -0.49 -4.78
H 2.62 -0.09 -2.62
H -0.39 -0.86 -2.55
H -2.17 -1.75 1.69
H -3.39 -0.22 3.22
H -2.98 2.22 3.12
H -1.37 3.12 1.46
H -0.19 1.60 -0.08
H 1.14 -0.51 2.08
H 1.56 -2.07 1.38
H 2.86 -0.92 1.85

Frequencies (harmonic, cm-1): 29, 44, 63, 84, 133, 149, 172, 210, 234, 288, 318, 341, 387, 419, 456, 510, 535, 565, 608, 637, 674, 696, 707, 740, 771, 833, 841, 910, 927, 943, 966, 983, 1001, 1001, 1016, 1034, 1044, 1045, 1100, 1146, 1171, 1188, 1198, 1235, 1264, 1316, 1324, 1351, 1360, 1398, 1458, 1470, 1482, 1492, 1528, 1627, 1640, 1650, 1678, 1750, 3049, 3122, 3146, 3160, 3168, 3186, 3193, 3203, 3208, 3215, 3220, 3247
Zero-point energy: 130.5 kcal/mol
Entropy at 298.15 K (vibrations below 60 cm^-1 counted as 60): 481.5 J/(mol K)
Rotational constants (GHz): 1.296, 0.402, 0.369

### C#Cc1cnnc(Oc2cc3cnccc3nn2)c1, C13H7N5O

26
C13H7N5O
C -5.95 -2.84 -0.44
C -4.79 -2.53 -0.32
C -3.41 -2.18 -0.18
C -2.41 -3.16 -0.30
N -1.12 -2.90 -0.18
N -0.72 -1.65 0.08
C -1.63 -0.71 0.19
O -1.20 0.55 0.49
C 0.10 0.86 0.16
C 0.98 1.26 1.12
C 2.25 1.62 0.67
C 3.31 2.06 1.51
N 4.50 2.39 1.06
C 4.72 2.30 -0.29
C 3.77 1.89 -1.19
C 2.49 1.54 -0.71
N 1.54 1.14 -1.60
N 0.36 0.82 -1.17
C -3.00 -0.89 0.08
H -6.97 -3.11 -0.55
H -2.66 -4.19 -0.51
H 0.70 1.28 2.17
H 3.15 2.14 2.58
H 5.71 2.57 -0.61
H 3.98 1.83 -2.25
H -3.69 -0.07 0.19

Frequencies (harmonic, cm-1): 16, 32, 52, 112, 131, 140, 186, 200, 256, 285, 326, 337, 423, 453, 469, 470, 479, 500, 527, 535, 562, 624, 655, 660, 662, 671, 711, 746, 763, 790, 804, 808, 849, 903, 905, 912, 934, 950, 974, 997, 1001, 1033, 1042, 1091, 1136, 1154, 1187, 1219, 1231, 1283, 1290, 1321, 1347, 1380, 1401, 1420, 1449, 1462, 1506, 1571, 1588, 1626, 1640, 1659, 2174, 3155, 3197, 3209, 3210, 3221, 3226, 3458
Zero-point energy: 112.5 kcal/mol
Entropy at 298.15 K (vibrations below 60 cm^-1 counted as 60): 500.0 J/(mol K)
Rotational constants (GHz): 1.573, 0.159, 0.157

### CCNc1cccc(Cc2ccccc2)c1, C15H17N

33
C15H17N
C 1.20 -3.00 -3.05
C 0.96 -2.01 -1.92
N 0.72 -2.73 -0.68
C 0.34 -2.04 0.47
C -0.23 -2.75 1.54
C -0.57 -2.09 2.70
C -0.35 -0.72 2.84
C 0.22 -0.01 1.79
C 0.47 1.48 1.90
C -0.18 2.26 0.79
C 0.58 2.98 -0.13
C -0.02 3.68 -1.17
C -1.41 3.67 -1.30
C -2.18 2.96 -0.38
C -1.57 2.26 0.65
C 0.56 -0.67 0.61
H 1.39 -2.47 -3.98
H 2.05 -3.64 -2.82
H 0.32 -3.63 -3.20
H 0.13 -1.34 -2.16
H 1.85 -1.39 -1.79
H 0.19 -3.58 -0.81
H -0.40 -3.81 1.44
H -1.02 -2.65 3.51
H -0.62 -0.21 3.75
H 0.10 1.83 2.87
H 1.55 1.67 1.89
H 1.66 2.98 -0.04
H 0.58 4.22 -1.88
H -1.88 4.21 -2.10
H -3.26 2.95 -0.47
H -2.17 1.70 1.35
H 0.97 -0.10 -0.21

Frequencies (harmonic, cm-1): 11, 18, 48, 71, 101, 124, 191, 217, 236, 267, 288, 325, 350, 410, 418, 450, 468, 513, 554, 563, 624, 629, 646, 705, 712, 742, 780, 794, 826, 832, 859, 872, 883, 924, 927, 946, 979, 987, 1000, 1004, 1012, 1019, 1050, 1092, 1096, 1107, 1162, 1171, 1175, 1183, 1194, 1198, 1206, 1229, 1290, 1299, 1307, 1336, 1352, 1363, 1371, 1388, 1422, 1466, 1482, 1490, 1501, 1508, 1513, 1532, 1536, 1550, 1632, 1642, 1652, 1658, 2984, 3036, 3039, 3058, 3081, 3114, 3133, 3168, 3168, 3170, 3179, 3184, 3189, 3194, 3197, 3206, 3588
Zero-point energy: 177.5 kcal/mol
Entropy at 298.15 K (vibrations below 60 cm^-1 counted as 60): 505.0 J/(mol K)
Rotational constants (GHz): 0.686, 0.345, 0.259

### C[C@@H](CN(N)c1nn[nH]n1)C(=O)O, C5H10N6O2

23
C5H10N6O2
C -1.24 -2.25 -1.06
C -0.78 -0.87 -0.61
C 0.70 -0.93 -0.17
N 1.24 0.30 0.35
N 1.62 1.26 -0.62
C 0.74 0.78 1.53
N 0.07 -0.00 2.42
N -0.21 0.77 3.44
N 0.28 1.95 3.14
N 0.89 2.03 1.95
C -0.94 0.19 -1.66
O -1.27 1.33 -1.45
O -0.66 -0.25 -2.90
H -2.27 -2.23 -1.40
H -1.17 -2.95 -0.23
H -0.62 -2.62 -1.88
H -1.36 -0.53 0.25
H 1.33 -1.21 -1.02
H 0.78 -1.69 0.60
H 2.49 1.68 -0.30
H 0.92 1.99 -0.66
H 0.19 2.74 3.75
H -0.74 0.51 -3.49

Frequencies (harmonic, cm-1): 29, 58, 68, 91, 150, 183, 219, 238, 267, 275, 307, 360, 389, 444, 510, 542, 543, 586, 611, 689, 714, 774, 776, 796, 920, 937, 982, 1006, 1041, 1059, 1095, 1120, 1158, 1173, 1180, 1220, 1257, 1287, 1293, 1342, 1358, 1364, 1371, 1402, 1407, 1427, 1471, 1505, 1510, 1513, 1606, 1691, 1802, 3049, 3073, 3092, 3127, 3132, 3137, 3454, 3555, 3672, 3772
Zero-point energy: 114.6 kcal/mol
Entropy at 298.15 K (vibrations below 60 cm^-1 counted as 60): 463.7 J/(mol K)
Rotational constants (GHz): 1.508, 0.535, 0.484

### CC(=O)/C(C)=C/c1ccc([N+](=O)[O-])cc1, C11H11NO3

26
C11H11NO3
C -2.36 2.73 -1.77
C -1.02 2.28 -2.29
O -0.58 2.72 -3.33
C -0.22 1.26 -1.53
C 1.11 0.92 -2.13
C -0.72 0.75 -0.39
C -0.12 -0.28 0.47
C 0.60 -1.37 -0.04
C 1.14 -2.32 0.81
C 0.96 -2.18 2.17
N 1.53 -3.19 3.08
O 1.35 -3.04 4.28
O 2.15 -4.11 2.57
C 0.24 -1.13 2.72
C -0.30 -0.19 1.86
H -3.05 1.89 -1.68
H -2.26 3.19 -0.78
H -2.76 3.46 -2.47
H 1.00 0.19 -2.94
H 1.54 1.81 -2.57
H 1.79 0.51 -1.39
H -1.66 1.14 -0.02
H 0.71 -1.48 -1.10
H 1.69 -3.17 0.43
H 0.11 -1.06 3.79
H -0.87 0.64 2.26

Frequencies (harmonic, cm-1): 34, 48, 56, 60, 98, 153, 173, 186, 210, 239, 303, 327, 350, 415, 421, 446, 462, 513, 531, 604, 607, 639, 677, 704, 753, 789, 833, 852, 864, 876, 908, 946, 989, 1000, 1024, 1034, 1036, 1070, 1120, 1131, 1134, 1201, 1243, 1276, 1332, 1343, 1380, 1385, 1403, 1428, 1442, 1482, 1488, 1492, 1495, 1533, 1583, 1646, 1648, 1683, 1730, 3046, 3051, 3118, 3124, 3152, 3166, 3173, 3188, 3216, 3235, 3236
Zero-point energy: 126.6 kcal/mol
Entropy at 298.15 K (vibrations below 60 cm^-1 counted as 60): 500.1 J/(mol K)
Rotational constants (GHz): 2.050, 0.230, 0.212